# Conformers (computed, gas phase, atoms numbered as in the SMILES, hydrogens last, from a machine-learned potential, ±0.4 kJ/mol)

## C=C[C@H](OC/C=C\C(C)(C)C)SC

conformer: shape | relative energy (kJ/mol)
- 1: C1-C2-C3-O4 7°; C2-C3-O4-C5 166°; C3-O4-C5-C6 174°; O4-C5-C6-C7 -129°; C6-C7-C8-C9 -178° | 0.0
- 2: C1-C2-C3-O4 8°; C2-C3-O4-C5 175°; C3-O4-C5-C6 102°; O4-C5-C6-C7 65°; C6-C7-C8-C9 -99° | 5.3
- 3: C1-C2-C3-O4 -111°; C2-C3-O4-C5 -55°; C3-O4-C5-C6 -164°; O4-C5-C6-C7 135°; C6-C7-C8-C9 175° | 10.6
- 4: C1-C2-C3-O4 -134°; C2-C3-O4-C5 166°; C3-O4-C5-C6 179°; O4-C5-C6-C7 -134°; C6-C7-C8-C9 -176° | 11.6

## Cc1ccsc1NC(=O)Nc1nnno1

- 1: S5-C6-N7-C8 0°; C6-N7-C8-O9 0°; N7-C8-N10-C11 0°; C8-N10-C11-N12 0°; hydrogen bond N7-H···N12 1.95 Å | 0.0
- 2: S5-C6-N7-C8 118°; C6-N7-C8-O9 2°; N7-C8-N10-C11 3°; C8-N10-C11-N12 -3°; hydrogen bond N7-H···N12 1.96 Å | 3.8
- 3: S5-C6-N7-C8 0°; C6-N7-C8-O9 0°; N7-C8-N10-C11 0°; C8-N10-C11-N12 -180° | 15.6

## C#CCCCc1ccc(Cl)cc1

- 1: C2-C3-C4-C5 60°; C3-C4-C5-C6 60°; C4-C5-C6-C7 -99° | 0.0
- 2: C2-C3-C4-C5 -63°; C3-C4-C5-C6 -180°; C4-C5-C6-C7 -88° | 3.3
- 3: C2-C3-C4-C5 179°; C3-C4-C5-C6 62°; C4-C5-C6-C7 -107° | 4.3
- 4: C2-C3-C4-C5 -180°; C3-C4-C5-C6 -180°; C4-C5-C6-C7 -89° | 5.0
- 5: C2-C3-C4-C5 77°; C3-C4-C5-C6 -63°; C4-C5-C6-C7 -69° | 9.8

## C#CCCC(=O)/N=C/N(C)C

- 1: C2-C3-C4-C5 -180°; C3-C4-C5-O6 -2°; C4-C5-N7-C8 -178°; N7-C8-N9-C10 0° | 0.0
- 2: C2-C3-C4-C5 72°; C3-C4-C5-O6 18°; C4-C5-N7-C8 173°; N7-C8-N9-C10 179° | 3.8
- 3: C2-C3-C4-C5 73°; C3-C4-C5-O6 15°; C4-C5-N7-C8 174°; N7-C8-N9-C10 -180° | 3.8
- 4: C2-C3-C4-C5 61°; C3-C4-C5-O6 -136°; C4-C5-N7-C8 -164°; N7-C8-N9-C10 1° | 4.7
- 5: C2-C3-C4-C5 -178°; C3-C4-C5-O6 -117°; C4-C5-N7-C8 -179°; N7-C8-N9-C10 1° | 4.9

## C#CCCC(=O)/N=C\N(C)C

- 1: C2-C3-C4-C5 -70°; C3-C4-C5-O6 -27°; C4-C5-N7-C8 -151°; N7-C8-N9-C10 -175° | 0.0
- 2: C2-C3-C4-C5 67°; C3-C4-C5-O6 -144°; C4-C5-N7-C8 -155°; N7-C8-N9-C10 5° | 0.5
- 3: C2-C3-C4-C5 -178°; C3-C4-C5-O6 -133°; C4-C5-N7-C8 -154°; N7-C8-N9-C10 5° | 6.5
- 4: C2-C3-C4-C5 179°; C3-C4-C5-O6 -89°; C4-C5-N7-C8 154°; N7-C8-N9-C10 -5° | 6.8

## CC(C)[C@H]1[C@H](Sc2ccns2)SC[C@H]1/C=N\O

- 1: C1-C2-C4-C5 -58°; C4-C5-S6-C7 -52°; C5-S6-C7-C8 125°; C13-C14-C15-N16 -127°; C15-N16-O17-H33 178° | 0.0
- 2: C1-C2-C4-C5 -179°; C4-C5-S6-C7 -57°; C5-S6-C7-C8 122°; C13-C14-C15-N16 -114°; C15-N16-O17-H33 180° | 0.3
- 3: C1-C2-C4-C5 -55°; C4-C5-S6-C7 -53°; C5-S6-C7-C8 -77°; C13-C14-C15-N16 -124°; C15-N16-O17-H33 179° | 2.1
- 4: C1-C2-C4-C5 68°; C4-C5-S6-C7 66°; C5-S6-C7-C8 -100°; C13-C14-C15-N16 -163°; C15-N16-O17-H33 177° | 2.3
- 5: C1-C2-C4-C5 -162°; C4-C5-S6-C7 66°; C5-S6-C7-C8 -97°; C13-C14-C15-N16 -163°; C15-N16-O17-H33 177° | 3.6